Geometry and vibrations of C=C[C@@H](CCl)N/C=C\C1CCC1, C10H16ClN, calculated (gas phase, Å, at the energy minimum):

28
C10H16ClN
C -1.9687 -0.1356 -3.3090
C -2.1021 1.0118 -2.6498
C -1.1187 1.5471 -1.6480
C -1.8317 2.1546 -0.4401
Cl -2.7353 0.9111 0.4698
N -0.1334 0.5521 -1.2777
C 0.9714 1.0192 -0.5614
C 1.5297 0.4395 0.5104
C 1.0316 -0.7746 1.2077
C 1.1652 -0.8505 2.7490
C 1.4616 -2.3586 2.6088
C 1.8580 -2.0888 1.1420
H -1.1080 -0.7707 -3.1572
H -2.7173 -0.4536 -4.0195
H -2.9719 1.6351 -2.8250
H -0.5758 2.3809 -2.1103
H -2.5494 2.9134 -0.7417
H -1.1105 2.5798 0.2524
H -0.5761 -0.2448 -0.8396
H 1.4152 1.9129 -0.9850
H 2.4459 0.8784 0.8875
H -0.0049 -0.9912 0.9376
H 0.3115 -0.5393 3.3470
H 2.0511 -0.3054 3.0768
H 0.5460 -2.9454 2.6675
H 2.2073 -2.7969 3.2673
H 2.9203 -1.8594 1.0570
H 1.5888 -2.8211 0.3836

Frequencies (harmonic, cm-1): 18, 32, 40, 85, 95, 127, 155, 184, 235, 265, 293, 373, 407, 514, 524, 551, 581, 654, 687, 724, 758, 774, 793, 804, 883, 912, 937, 944, 949, 956, 964, 984, 1014, 1030, 1040, 1070, 1101, 1113, 1165, 1195, 1203, 1226, 1248, 1253, 1256, 1268, 1273, 1282, 1302, 1323, 1338, 1345, 1362, 1442, 1449, 1478, 1482, 1491, 1497, 1517, 1696, 1710, 3002, 3040, 3054, 3059, 3067, 3085, 3114, 3117, 3132, 3149, 3150, 3152, 3162, 3171, 3251, 3544
Zero-point energy: 637.7 kJ/mol
Entropy at 298.15 K (vibrations below 60 cm^-1 counted as 60): 480.9 J/(mol K)
Rotational constants (GHz): 1.224, 0.420, 0.379